Relaxed molecules: calculated positions (Å); atoms in the order of the SMILES, hydrogens last

| atom | x (Å) | y (Å) | z (Å) |
| --- | --- | --- | --- |
| C1 | 0.13 | -3.87 | -1.39 |
| O2 | 0.60 | -2.53 | -1.25 |
| C3 | -0.37 | -1.62 | -1.05 |
| O4 | -1.54 | -1.88 | -0.99 |
| C5 | 0.19 | -0.25 | -0.90 |
| N6 | -0.75 | 0.87 | -1.13 |
| C7 | -0.36 | 0.55 | 0.21 |
| O8 | 0.53 | 1.45 | 0.81 |
| C9 | -0.09 | 2.46 | 1.49 |
| C10 | 0.92 | 3.42 | 2.03 |
| O11 | -1.28 | 2.53 | 1.62 |
| H12 | -0.57 | -3.94 | -2.22 |
| H13 | -0.36 | -4.20 | -0.48 |
| H14 | 1.01 | -4.47 | -1.59 |
| H15 | 1.20 | -0.09 | -1.21 |
| H16 | -1.67 | 0.49 | -1.30 |
| H17 | -1.09 | 0.12 | 0.88 |
| H18 | 0.43 | 4.12 | 2.70 |
| H19 | 1.72 | 2.89 | 2.54 |
| H20 | 1.36 | 3.97 | 1.20 |

Bonds of each atom but hydrogen, with their lengths:
C1: O2 1.43, H12 1.09, H13 1.08, H14 1.08
O2: C1 1.43, C3 1.34
C3: O2 1.34, O4 1.20, C5 1.49
O4: C3 1.20
C5: C3 1.49, N6 1.48, C7 1.47, H15 1.07
N6: C5 1.48, C7 1.43, H16 1.01
C7: C5 1.47, N6 1.43, O8 1.40, H17 1.08
O8: C7 1.40, C9 1.37
C9: O8 1.37, C10 1.49, O11 1.20
C10: C9 1.49, H18 1.09, H19 1.09, H20 1.09
O11: C9 1.20

Double bonds: C3=O4, C9=O11

SMILES: COC(=O)[C@H]1N[C@@H]1OC(C)=O


| atom | x (Å) | y (Å) | z (Å) |
| --- | --- | --- | --- |
| C1 | 0.65 | 2.32 | 1.47 |
| O2 | 0.86 | 1.09 | 0.78 |
| C3 | 0.02 | 0.03 | 1.11 |
| O4 | -0.10 | -0.18 | 2.46 |
| C5 | 0.61 | -1.22 | 0.46 |
| C6 | 1.35 | -0.97 | -0.85 |
| C7 | 0.49 | -0.46 | -1.97 |
| C8 | 1.21 | 0.12 | -3.16 |
| O9 | -0.72 | -0.51 | -1.92 |
| S10 | -1.75 | 0.54 | 0.60 |
| C11 | -2.53 | -1.08 | 0.54 |
| O12 | -2.23 | 1.12 | 1.91 |
| H13 | 0.66 | 2.17 | 2.55 |
| H14 | 1.46 | 2.97 | 1.18 |
| H15 | -0.30 | 2.77 | 1.18 |
| H16 | -0.89 | 0.34 | 2.75 |
| H17 | -0.17 | -1.96 | 0.33 |
| H18 | 1.31 | -1.62 | 1.19 |
| H19 | 1.79 | -1.91 | -1.20 |
| H20 | 2.18 | -0.28 | -0.70 |
| H21 | 2.05 | -0.51 | -3.45 |
| H22 | 1.62 | 1.09 | -2.87 |
| H23 | 0.53 | 0.24 | -3.99 |
| H24 | -2.27 | -1.58 | -0.39 |
| H25 | -2.24 | -1.64 | 1.42 |
| H26 | -3.60 | -0.87 | 0.57 |

Bonds of each atom but hydrogen, with their lengths:
C1: O2 1.43, H13 1.09, H14 1.08, H15 1.09
O2: C1 1.43, C3 1.39
C3: O2 1.39, O4 1.37, C5 1.53, S10 1.91
O4: C3 1.37, H16 0.99
C5: C3 1.53, C6 1.53, H17 1.08, H18 1.09
C6: C5 1.53, C7 1.50, H19 1.10, H20 1.09
C7: C6 1.50, C8 1.51, O9 1.21
C8: C7 1.51, H21 1.09, H22 1.09, H23 1.08
O9: C7 1.21
S10: C3 1.91, C11 1.80, O12 1.51
C11: S10 1.80, H24 1.09, H25 1.08, H26 1.09
O12: S10 1.51

Double bonds: C7=O9, S10=O12

SMILES: CO[C@](O)(CCC(C)=O)[S@@](C)=O